Reaction energies, calculated (gas phase, 298.15 K, ±0.03 eV)

| reaction | ΔH (eV) | Gibbs energy of reaction (eV) | log10 K |
| --- | --- | --- | --- |
| CS(=O)(=O)CC(O)(C#N)C=CCF ⇌ CS(=O)(=O)CC(=O)C=CCF + C#N | 0.428 | -0.081 | 1.4 |
| CS(=O)(=O)CC(O)C=CCF ⇌ CS(=O)(=O)CC(=O)C=CCF + [H][H] | 0.680 | 0.297 | -5.0 |